Distorted molecules: calculated positions (Å) and forces (eV/Å, ±0.009); atoms in the order of the SMILES, hydrogens last

CC(=O)Nc1cccc(/C=C\c2ccncc2)c1

Energy above the relaxed shape: 2.212 eV

atom x y z Fx Fy Fz
C1 0.227 -4.402 0.821 0.892 -0.650 2.683
C2 -0.327 -3.630 -0.289 -0.119 3.305 2.499
O3 -0.570 -4.067 -1.339 -0.835 -2.328 -4.006
N4 -0.529 -2.267 -0.008 1.256 -0.640 3.153
C5 -0.977 -1.234 -0.826 0.375 -1.646 0.888
C6 -1.343 -1.547 -2.106 -0.595 4.928 -1.527
C7 -1.695 -0.387 -2.909 -1.174 0.121 1.223
C8 -1.847 0.927 -2.350 2.039 -3.489 2.377
C9 -1.403 1.131 -0.968 -0.927 0.674 -2.294
C10 -1.442 2.550 -0.462 3.586 -2.081 2.773
C11 -0.505 3.029 0.517 -7.635 3.675 -4.166
C12 0.709 2.558 0.867 3.222 -2.278 4.176
C13 1.584 1.804 0.159 -0.282 -0.105 -5.798
C14 2.799 1.352 0.581 -0.821 -0.546 1.762
N15 3.083 1.451 1.864 2.318 0.018 1.223
C16 2.298 2.146 2.685 -0.444 -0.929 -1.319
C17 1.088 2.599 2.228 -0.503 2.163 0.945
C18 -1.023 0.020 -0.237 0.110 1.049 -0.887
H19 0.127 -3.911 1.841 -0.334 -0.757 -1.223
H20 -0.058 -5.471 0.839 -0.431 0.807 -0.054
H21 1.298 -4.463 0.712 0.573 0.162 -0.359
H22 -0.206 -1.993 0.957 -0.705 -0.319 -1.746
H23 -1.283 -2.483 -2.529 0.073 -1.651 -0.576
H24 -2.074 -0.580 -3.913 0.354 0.200 0.125
H25 -2.159 1.743 -2.899 -0.627 1.430 -1.218
H26 -2.320 3.034 -0.770 -0.794 1.222 0.001
H27 -0.840 4.093 0.871 0.957 -2.038 -0.279
H28 1.353 1.673 -0.951 0.279 0.078 1.482
H29 3.456 0.736 0.007 0.220 0.000 -0.559
H30 2.578 2.267 3.711 0.236 -0.099 0.305
H31 0.521 3.171 2.963 -0.327 -0.147 -0.351
H32 -0.622 0.172 0.736 0.060 -0.126 0.751

Bond to hydrogen, length, relaxed length, force on H away from its neighbour:
C1–H19 1.136 1.088 -1.395
C1–H20 1.106 1.085 -0.670
C1–H21 1.078 1.089 0.596
N4–H22 1.054 1.004 -1.898
C6–H23 1.029 1.076 1.743
C7–H24 1.090 1.080 -0.274
C8–H25 1.032 1.082 1.969
C10–H26 1.049 1.085 1.228
C11–H27 1.170 1.084 -2.211
C13–H28 1.141 1.082 -1.507
C14–H29 1.068 1.082 0.436
C16–H30 1.070 1.082 0.343
C17–H31 1.090 1.082 -0.144
C18–H32 1.063 1.082 0.692

C[C@H](CCCO)C(=O)OO

Energy above the relaxed shape: 1.646 eV

atom x y z Fx Fy Fz
C1 2.398 -0.690 -0.076 4.777 -1.725 1.027
C2 1.241 0.082 0.283 -1.291 3.323 1.538
C3 0.044 -0.754 0.369 -3.501 -2.750 1.127
C4 -1.334 -0.023 0.812 2.319 -1.008 -4.484
C5 -2.512 -0.891 0.798 2.154 -3.717 1.395
O6 -2.645 -1.534 -0.411 -1.242 0.781 -3.004
C7 1.012 1.175 -0.746 -1.447 -0.625 -5.949
O8 0.663 1.015 -2.012 1.341 0.063 5.374
O9 1.227 2.412 -0.347 0.249 -0.934 1.726
O10 0.918 3.342 -1.315 -0.171 1.323 -1.134
H11 2.647 -1.465 0.762 -0.565 1.264 -1.520
H12 3.337 -0.034 -0.132 -1.219 -0.856 0.015
H13 2.349 -1.230 -1.026 -0.371 0.165 0.167
H14 1.359 0.637 1.275 0.217 -0.674 -1.204
H15 0.127 -1.602 1.160 0.460 1.383 -1.113
H16 -0.060 -1.322 -0.587 -0.311 0.627 0.593
H17 -1.542 0.728 0.037 0.187 0.322 0.284
H18 -1.136 0.420 1.691 0.374 1.718 3.226
H19 -2.400 -1.803 1.460 0.067 1.236 0.021
H20 -3.341 -0.392 1.113 -2.554 1.473 0.704
H21 -2.929 -0.869 -1.093 0.510 -1.115 0.940
H22 0.750 2.777 -2.107 0.019 -0.274 0.273

Bond to hydrogen, length, relaxed length, force on H away from its neighbour:
C1–H11 1.168 1.088 -2.049
C1–H12 1.147 1.088 -1.488
C1–H13 1.094 1.089 -0.210
C2–H14 1.143 1.092 -1.350
C3–H15 1.163 1.093 -1.733
C3–H16 1.117 1.090 -0.798
C4–H17 1.099 1.095 -0.016
C4–H18 1.004 1.093 3.656
C5–H19 1.132 1.090 -0.976
C5–H20 1.018 1.092 3.021
O6–H21 0.994 0.959 -1.537
O10–H22 0.987 0.981 -0.065